Reaction thermochemistry, computed (isolated molecules, 298.15 K, ±0.6 kcal/mol):

reaction: heat of reaction (kcal/mol)
- CC(=O)O + CSC(C)O = CSC(C)OC(C)=O + O: -1.4
- CC(=O)OC(C)S(C)=O + O = CSC(C)OC(C)=O + OO: 50.6
- CC + CSC(C)OC=O = CSC(C)OC(C)=O + C: -10.1
- CSC(C)(Cl)OC(C)=O + Cl = CSC(C)OC(C)=O + ClCl: 26.2
- CC(=O)OC(C)SCCl + Cl = CSC(C)OC(C)=O + ClCl: 27.6
- CS(=O)(=O)CCCCCCl + Cl = CCCCCS(C)(=O)=O + ClCl: 28.5
- CCCCCS(=O)(=O)CCl + Cl = CCCCCS(C)(=O)=O + ClCl: 22.9
- CCCC + CCS(C)(=O)=O = CCCCCS(C)(=O)=O + C: -2.7
- CC + CCCCS(C)(=O)=O = CCCCCS(C)(=O)=O + C: -2.7
- CCc1nc(OC)oc1Cl + Cl = CCc1coc(OC)n1 + ClCl: 25.8
- CCc1coc(OCCl)n1 + Cl = CCc1coc(OC)n1 + ClCl: 28.2
- COc1nc(C(C)Cl)co1 + Cl = CCc1coc(OC)n1 + ClCl: 29.8
- CC + COc1nc(C)co1 = CCc1coc(OC)n1 + C: -2.5
- CCc1nc(OC)oc1[N+](=O)[O-] + O = CCc1coc(OC)n1 + O[N+](=O)[O-]: 25.2